# Bond dissociation enthalpies of CSSCCCl, calculated (gas phase, 298.15 K, from a machine-learned potential, ±0.018 eV)

| bond | radicals formed | bond dissociation enthalpy (eV) |
| --- | --- | --- |
| C-H | CSSC[CH]Cl + [H] (hydrogen atom) | 4.196 |
| C-H | [CH2]SSCCCl + [H] (hydrogen atom) | 4.144 |
| C-H | CSS[CH]CCl + [H] (hydrogen atom) | 4.029 |
| C-Cl | [CH2]CSSC + [Cl] (chlorine atom) | 3.631 |
| C-C | [CH2]SSC + [CH2]Cl | 3.612 |
| S-S | C[S] + [S]CCCl | 2.819 |
| C-S | [CH3] (methyl radical) + [S]SCCCl | 2.587 |
| C-S | CS[S] + [CH2]CCl | 2.551 |